# Reaction enthalpies from bond strengths, calculated (gas phase, 298.15 K, bond dissociation enthalpies in kcal/mol, machine-learned potential, ±0.5 kcal/mol)

C=CCC(Cl)Cl + hydrogen peroxide (OO) → OCC(Cl)Cl + vinyl alcohol (C=CO): ΔH -54.1 kcal/mol
  broken: C-C in C=CCC(Cl)Cl 101.3, O-O in hydrogen peroxide (OO) 50.1
  formed: C-O in OCC(Cl)Cl 95.8, C-O in vinyl alcohol (C=CO) 109.7

CC(=O)C(Cl)Cl + chlorine (ClCl) → acetyl chloride (CC(=O)Cl) + chloroform (ClC(Cl)Cl): ΔH -23.6 kcal/mol
  broken: C-C in CC(=O)C(Cl)Cl 76.9, Cl-Cl in chlorine (ClCl) 57.8
  formed: C-Cl in acetyl chloride (CC(=O)Cl) 84.2, C-Cl in chloroform (ClC(Cl)Cl) 74.1

CC(C)(C)C(Cl)Cl + hydrogen bromide (Br) → CC(C)(C)C(Cl)Br + hydrogen chloride (Cl): ΔH -1.3 kcal/mol
  broken: C-Cl in CC(C)(C)C(Cl)Cl 79.9, Br-H in hydrogen bromide (Br) 87.2
  formed: C-Br in CC(C)(C)C(Cl)Br 65.4, Cl-H in hydrogen chloride (Cl) 103.0